# Electron affinities of radicals (computed, isolated molecules, 298.15 K, from a machine-learned potential, ±0.6 kcal/mol)

| radical | anion | electron affinity (kcal/mol) |
| --- | --- | --- |
| CN(C)c1cccc2ccc([S])cc12 | CN(C)c1cccc2ccc([S-])cc12 | 56.0 |
| CC1=C[N]c2cc(C(C)C)ccc21 | Cc1c[n-]c2cc(C(C)C)ccc12 | 52.0 |